**Geometry, computed (isolated molecules, Å, at the energy minimum)**

7
C2H3FO
F -1.633 -0.559 -0.365
C 0.690 -0.265 0.205
O 0.356 0.388 -1.050
H 1.395 0.270 0.824
H -0.998 1.213 0.338
C -0.619 0.290 -0.079
H 0.809 -1.337 0.126
SMILES: F[C@H]1CO1

10
C3H5FO
C -0.072 0.351 -0.424
F 2.114 -0.049 0.347
H 1.018 1.488 1.031
H -0.901 -1.592 0.186
C -0.960 -0.799 -0.549
C 0.878 0.452 0.727
H 0.509 -0.130 1.570
H 0.198 0.901 -1.317
H -1.339 -1.074 -1.524
O -1.444 0.452 -0.049
SMILES: FC[C@H]1CO1

8
C3H3NO
O -0.647 0.828 -0.814
C 0.716 0.651 -0.438
C -0.661 -1.302 0.365
H 1.222 1.548 -0.108
N -0.883 -2.436 0.367
C -0.373 0.119 0.387
H 1.277 -0.033 -1.059
H -0.652 0.625 1.301
SMILES: N#C[C@H]1CO1

11
C3H5NO2
H 0.264 -1.139 -1.520
H -0.422 -0.192 1.745
O -1.995 0.104 -0.966
N -1.168 0.131 1.156
C 1.424 0.395 -0.437
C 0.275 -0.486 -0.658
H 2.251 0.364 -1.131
O 1.246 -0.788 0.345
H 1.273 1.323 0.100
H -2.064 0.355 1.546
C -1.084 -0.068 -0.180
SMILES: NC(=O)[C@H]1CO1

9
C2H5NO
H -0.228 0.589 -1.619
C 0.167 -0.366 0.309
H 0.961 -0.803 -1.705
O 1.226 0.536 -0.059
H -0.820 0.283 1.935
C 0.437 -0.084 -1.089
H -1.284 1.005 0.539
N -0.987 0.132 0.950
H 0.527 -1.293 0.738
SMILES: N[C@H]1CO1

11
C3H5BrO2
Br -0.151 1.535 1.951
H 1.551 -1.752 -0.449
O 0.396 -0.295 -1.287
C 1.105 -0.798 -0.192
C -0.610 0.545 -0.735
C -0.711 0.079 0.729
H 1.851 -0.080 0.165
H -1.698 -0.191 1.077
H -0.330 1.594 -0.804
O 0.134 -1.006 0.820
H -1.537 0.369 -1.276
SMILES: Br[C@H]1COCO1